# Bonds broken and formed, calculated (gas phase, 298.15 K, bond dissociation enthalpies in kcal/mol, ±0.5 kcal/mol)

C#CC=CCC1CO1 + C → C#CC=CC + CC1CO1
Broken: C-C in C#CC=CCC1CO1 101.6, C-H in C 104.7
Formed: C-C in C#CC=CC 104.5, C-H in CC1CO1 99.7
ΔH = 206.3 - 204.2 = 2.1 kcal/mol